**Conformers of SN1CCCO1 (calculated, gas phase, atoms numbered as in the SMILES, hydrogens last, ±0.4 kJ/mol)**

conformer: shape | energy above the lowest (kJ/mol)
1: H7-S1-N2-C3 -48° | 0.0
2: H7-S1-N2-C3 -45° | 0.6
3: H7-S1-N2-C3 152° | 0.9